## Enthalpies of isomers (computed, gas phase, 298.15 K)

### C6H8N2S (±0.018 eV)

isomer: ΔH relative to the lowest isomer listed (eV)
N=C(N)Cc1cccs1: 0.000
N[C@H]1N[C@@H]1c1cccs1: 1.204
C/N=N/Cc1cccs1: 1.556
CC#CC[C@](N)(S)C#N: 1.904
C#CCC[C@](N)(S)C#N: 2.088
C#C[C@](N)(C#N)CSC: 2.272

### C12H14N8O2 (±0.014 eV)

C[C@H](NC(=O)Nc1conn1)[C@@H](c1ccn[nH]1)c1ncc[nH]1: 0.000
C[C@H](NC(=O)Nc1conn1)[C@H](c1ccn[nH]1)c1ncc[nH]1: 0.013

### C6H11BrO (±0.008 eV)

C[C@H](Br)CC[C@H]1CO1: 0.000
C[C@H](Br)CC[C@@H]1CO1: 0.007

### C11H12N2O (±0.01 eV)

N#Cc1ccc(/C=C/[C@H](O)CN)cc1: 0.000
N#Cc1ccc(/C=C\[C@H](O)CN)cc1: 0.087

### C13H14O4 (±0.03 eV)

O=C(O)C[C@H]1C(=O)OC[C@@H]1Cc1ccccc1: 0.000
O=C(O)C/C=C/C(=O)OCCc1ccccc1: 0.696
C=C[C@H](CC(=O)O)OC(=O)Cc1ccccc1: 0.741
Cc1ccc(CC(=O)OC(=O)C[C@H]2CO2)cc1: 1.711
COc1ccc(CC(=O)C(=O)CC(C)=O)cc1: 1.790
C=C(CO/C=C/C(=O)OC)Oc1ccccc1: 2.677

### C11H14O2S2 (±0.03 eV)

O=C(O)CCSSCCc1ccccc1: 0.000
CC(=O)OCSSCCc1ccccc1: 0.382
COC(=O)CSSCCc1ccccc1: 0.580
COc1ccc(CSSCC(C)=O)cc1: 1.101
COc1ccc(CC(=O)SCSC)cc1: 1.186
COc1ccc(CC(=S)OCSC)cc1: 1.775
Cc1ccc(CC(=S)OC[S@](C)=O)cc1: 2.003
CSc1cccc(S(C)(=O)=O)c1C1CC1: 2.212